Computed isomers (gas phase, 298.15 K)

**C5H8FN (±0.17 kcal/mol)**

isomer,enthalpy above the lowest of these (kcal/mol)
C=C(C)/C=N\CF,9.0
C=C(C)/C=N/CF,0.0

**C9H15N (±0.2 kcal/mol)**

isomer,enthalpy above the lowest of these (kcal/mol)
C=CC/C=N/CC1CCC1,0.0
C=CC/C=N\CC1CCC1,3.6

**C15H15N5O (±0.3 kcal/mol)**

isomer,enthalpy above the lowest of these (kcal/mol)
COc1ncnnc1/N=C/[C@H]1CC[C@@H]1C#Cc1cc[nH]c1,2.1
COc1ncnnc1/N=C\[C@H]1CC[C@H]1C#Cc1cc[nH]c1,1.3
COc1ncnnc1/N=C/[C@H]1CC[C@H]1C#Cc1cc[nH]c1,0.0
COc1ncnnc1/N=C\[C@H]1CC[C@@H]1C#Cc1cc[nH]c1,2.0

**C7H15NO (±0.19 kcal/mol)**

isomer,enthalpy above the lowest of these (kcal/mol)
C[C@H]1CCC[C@H](CN)O1,3.2
C[C@H]1CCC[C@@H](CN)O1,0.0

**C6H12N2 (±0.4 kcal/mol)**

isomer,enthalpy above the lowest of these (kcal/mol)
C=CN1CCNCC1,13.3
CC(C)CNCC#N,0.0
CC(C)C1=NNCC1,9.5

**C13H18O2Si (±0.3 kcal/mol)**

isomer,enthalpy above the lowest of these (kcal/mol)
CC(=O)O/C=C\c1cccc([Si](C)(C)C)c1,0.0
CC(=O)O/C=C/c1cccc([Si](C)(C)C)c1,0.2

**C9H17NOS (±0.2 kcal/mol)**

isomer,enthalpy above the lowest of these (kcal/mol)
S[C@H]1CC[C@H]2CCCCO[C@H]2N1,0.0
S[C@H]1CC[C@@H]2CCCCO[C@@H]2N1,3.6
S[C@H]1CC[C@H]2CCCCO[C@@H]2N1,2.6
S[C@H]1CC[C@@H]2CCCCO[C@H]2N1,1.2

**C9H16O2 (±0.5 kcal/mol)**

isomer,enthalpy above the lowest of these (kcal/mol)
C=CO[C@H](/C=C/CC)COC,63.1
CC(=O)[C@@H]1CC[C@@H](CO)CC1,11.0
CC(=O)C[C@H](C=O)CC(C)C,16.2
C=CCCC(=O)C[C@H](O)CC,27.3
CC(=O)CC/C(O)=C/C(C)C,18.8
CC#CCOCOCC(C)C,68.1
CC[C@H](O)/C=C\C(=O)C(C)C,25.5
COC(=O)[C@H]1CCCC[C@@H]1C,0.0